Conformers (computed, isolated molecules, atoms numbered as in the SMILES, hydrogens last, ±0.1 kcal/mol)

**O=C(N[C@@H]1COCS[C@H]1C(F)(F)F)c1ccccn1**

conformer: shape, relative energy (kcal/mol)
1: O1-C2-N3-C4 -7°; C2-N3-C4-C5 -84°; S8-C9-C10-F11 -179°; O1-C2-C14-C15 -2°; N3 on C4 axial; C10 on C9 axial, 0.00
2: O1-C2-N3-C4 1°; C2-N3-C4-C5 -83°; S8-C9-C10-F11 76°; O1-C2-C14-C15 -2°; N3 on C4 equatorial; C10 on C9 equatorial, 2.46
3: O1-C2-N3-C4 -2°; C2-N3-C4-C5 -168°; S8-C9-C10-F11 68°; O1-C2-C14-C15 0°, 5.32
4: O1-C2-N3-C4 -1°; C2-N3-C4-C5 -76°; S8-C9-C10-F11 63°; O1-C2-C14-C15 -3°, 5.59
5: O1-C2-N3-C4 0°; C2-N3-C4-C5 -163°; S8-C9-C10-F11 -58°; O1-C2-C14-C15 2°, 6.51

**CN(CBr)c1sncc1OC(=O)c1cccc2c1CCCC2**

1: C1-N2-C3-Br4 73°; C1-N2-C5-S6 8°; C8-C9-O10-C11 48°; C9-O10-C11-O12 1°; O10-C11-C13-C14 22°, 0.00
2: C1-N2-C3-Br4 71°; C1-N2-C5-S6 -2°; C8-C9-O10-C11 108°; C9-O10-C11-O12 -3°; O10-C11-C13-C14 -20°, 0.20
3: C1-N2-C3-Br4 75°; C1-N2-C5-S6 17°; C8-C9-O10-C11 -58°; C9-O10-C11-O12 5°; O10-C11-C13-C14 141°, 0.84
4: C1-N2-C3-Br4 -69°; C1-N2-C5-S6 -161°; C8-C9-O10-C11 -83°; C9-O10-C11-O12 5°; O10-C11-C13-C14 -31°, 1.80
5: C1-N2-C3-Br4 -64°; C1-N2-C5-S6 22°; C8-C9-O10-C11 60°; C9-O10-C11-O12 3°; O10-C11-C13-C14 153°, 2.55

**C=C[C@@H]1CO[C@H](N(C)C)C1**

1: C1-C2-C3-C4 -120°; O5-C6-N7-C8 70°, 0.00
2: C1-C2-C3-C4 -120°; O5-C6-N7-C8 177°, 0.68
3: C1-C2-C3-C4 124°; O5-C6-N7-C8 70°, 0.85
4: C1-C2-C3-C4 123°; O5-C6-N7-C8 57°, 1.76
5: C1-C2-C3-C4 -6°; O5-C6-N7-C8 57°, 2.03

**O=C(N[C@@H]1CCCNC1)[C@@H]1CCCS1**

1: O1-C2-N3-C4 9°; C2-N3-C4-C5 -163°; O1-C2-C10-C11 -75°; N3 on C4 axial, 0.00
2: O1-C2-N3-C4 2°; C2-N3-C4-C5 68°; O1-C2-C10-C11 -77°; hydrogen bond N8-H···O1 2.20 Å, 5.17
3: O1-C2-N3-C4 -1°; C2-N3-C4-C5 -164°; O1-C2-C10-C11 -62°, 6.26
4: O1-C2-N3-C4 -1°; C2-N3-C4-C5 -113°; O1-C2-C10-C11 -65°, 6.30
5: O1-C2-N3-C4 -2°; C2-N3-C4-C5 -168°; O1-C2-C10-C11 -81°, 7.15

**O=C(N[C@@H]1CCCNC1)[C@H]1CCCS1**

1: O1-C2-N3-C4 4°; C2-N3-C4-C5 -157°; O1-C2-C10-C11 62°; N3 on C4 equatorial, 0.00
2: O1-C2-N3-C4 0°; C2-N3-C4-C5 -158°; O1-C2-C10-C11 77°; N3 on C4 equatorial, 0.47
3: O1-C2-N3-C4 2°; C2-N3-C4-C5 -158°; O1-C2-C10-C11 76°; N3 on C4 equatorial, 0.81

**CCOc1sncc1CN**

1: C1-C2-O3-C4 180°; C2-O3-C4-S5 -3°; C7-C8-C9-N10 -110°; C8-C9-N10-H19 -60°, 0.00
2: C1-C2-O3-C4 -179°; C2-O3-C4-S5 -2°; C7-C8-C9-N10 44°; C8-C9-N10-H19 65°, 0.56
3: C1-C2-O3-C4 79°; C2-O3-C4-S5 14°; C7-C8-C9-N10 108°; C8-C9-N10-H19 -56°, 0.84
4: C1-C2-O3-C4 82°; C2-O3-C4-S5 4°; C7-C8-C9-N10 -111°; C8-C9-N10-H19 56°, 0.94